## Calculated conformers (gas phase, atoms numbered as in the SMILES, hydrogens last, machine-learned potential, ±0.1 kcal/mol)

### CN(C)C/N=C/CCO

conformer,shape,relative energy (kcal/mol)
1,C1-N2-C4-N5 62°; N2-C4-N5-C6 -123°; N5-C6-C7-C8 8°; C6-C7-C8-O9 -61°; C7-C8-O9-H23 62°; hydrogen bond O9-H···N5 2.08 Å,0.00
2,C1-N2-C4-N5 65°; N2-C4-N5-C6 125°; N5-C6-C7-C8 11°; C6-C7-C8-O9 -63°; C7-C8-O9-H23 62°; hydrogen bond O9-H···N5 2.10 Å,0.07
3,C1-N2-C4-N5 -80°; N2-C4-N5-C6 -11°; N5-C6-C7-C8 8°; C6-C7-C8-O9 -62°; C7-C8-O9-H23 63°; hydrogen bond O9-H···N5 2.10 Å,1.14
4,C1-N2-C4-N5 -174°; N2-C4-N5-C6 123°; N5-C6-C7-C8 9°; C6-C7-C8-O9 -63°; C7-C8-O9-H23 62°; hydrogen bond O9-H···N5 2.11 Å,1.41
5,C1-N2-C4-N5 -68°; N2-C4-N5-C6 -131°; N5-C6-C7-C8 5°; C6-C7-C8-O9 -63°; C7-C8-O9-H23 62°; hydrogen bond O9-H···N5 2.13 Å,1.58

### CN(C)C/N=C\CCO

conformer,shape,relative energy (kcal/mol)
1,C1-N2-C4-N5 64°; N2-C4-N5-C6 78°; N5-C6-C7-C8 -105°; C6-C7-C8-O9 73°; C7-C8-O9-H23 -13°; hydrogen bond O9-H···N2 1.86 Å,0.00
2,C1-N2-C4-N5 -63°; N2-C4-N5-C6 -179°; N5-C6-C7-C8 118°; C6-C7-C8-O9 -64°; C7-C8-O9-H23 -70°,4.33
3,C1-N2-C4-N5 -62°; N2-C4-N5-C6 -176°; N5-C6-C7-C8 102°; C6-C7-C8-O9 180°; C7-C8-O9-H23 -65°,4.41
4,C1-N2-C4-N5 64°; N2-C4-N5-C6 70°; N5-C6-C7-C8 -109°; C6-C7-C8-O9 -63°; C7-C8-O9-H23 173°,4.72
5,C1-N2-C4-N5 64°; N2-C4-N5-C6 71°; N5-C6-C7-C8 -106°; C6-C7-C8-O9 -173°; C7-C8-O9-H23 -174°,4.82

### CN(C)C/N=C\CF

conformer,shape,relative energy (kcal/mol)
1,C1-N2-C4-N5 -63°; N2-C4-N5-C6 179°; N5-C6-C7-F8 -178°,0.00
2,C1-N2-C4-N5 -67°; N2-C4-N5-C6 -56°; N5-C6-C7-F8 -154°,0.34
3,C1-N2-C4-N5 -62°; N2-C4-N5-C6 158°; N5-C6-C7-F8 47°,1.63
4,C1-N2-C4-N5 -62°; N2-C4-N5-C6 164°; N5-C6-C7-F8 31°,1.81

### CN(C)C/N=C\F

conformer,shape,relative energy (kcal/mol)
1,C1-N2-C4-N5 63°; N2-C4-N5-C6 179°,0.00
2,C1-N2-C4-N5 -174°; N2-C4-N5-C6 161°,1.42

### CN(C)C/N=C/OC(F)(F)F

conformer,shape,relative energy (kcal/mol)
1,C1-N2-C4-N5 -64°; N2-C4-N5-C6 121°; N5-C6-O7-C8 -1°; C6-O7-C8-F9 -61°,0.00
2,C1-N2-C4-N5 64°; N2-C4-N5-C6 125°; N5-C6-O7-C8 -179°; C6-O7-C8-F9 -180°,0.83
3,C1-N2-C4-N5 -63°; N2-C4-N5-C6 180°; N5-C6-O7-C8 0°; C6-O7-C8-F9 180°,1.30
4,C1-N2-C4-N5 -63°; N2-C4-N5-C6 -119°; N5-C6-O7-C8 -1°; C6-O7-C8-F9 -180°,1.46

### CN(C)C/N=C\OC(F)(F)F

conformer,shape,relative energy (kcal/mol)
1,C1-N2-C4-N5 63°; N2-C4-N5-C6 -180°; N5-C6-O7-C8 180°; C6-O7-C8-F9 60°,0.00
2,C1-N2-C4-N5 173°; N2-C4-N5-C6 -170°; N5-C6-O7-C8 179°; C6-O7-C8-F9 60°,1.44
3,C1-N2-C4-N5 67°; N2-C4-N5-C6 88°; N5-C6-O7-C8 179°; C6-O7-C8-F9 -61°,2.68